Relaxed molecules, calculated positions (Å). Atoms in the order of the SMILES, hydrogens last

O=P(O)(O)OCC1CC1:

{"atoms": ["O", "P", "O", "O", "O", "C", "C", "C", "C", "H", "H", "H", "H", "H", "H", "H", "H", "H"],
 "positions": [[-0.369, 2.136, 0.723], [0.135, 1.886, -0.623], [0.899, 3.044, -1.364], [-1.017, 1.538, -1.66], [1.228, 0.774, -0.753], [1.278, -0.293, 0.219], [0.243, -1.337, -0.04], [-0.186, -2.191, 1.118], [-1.131, -1.169, 0.551], [0.375, 3.845, -1.424], [-1.777, 1.169, -1.203], [1.152, 0.133, 1.215], [2.283, -0.698, 0.125], [0.306, -1.818, -1.007], [-0.386, -3.233, 0.928], [0.252, -1.979, 2.082], [-1.31, -0.277, 1.135], [-1.972, -1.532, -0.022]]}

Double bond: O1=P2

CO[C@@H](C=O)/C=C\C(C)(C)C:

{"atoms": ["C", "O", "C", "C", "O", "C", "C", "C", "C", "C", "C", "H", "H", "H", "H", "H", "H", "H", "H", "H", "H", "H", "H", "H", "H", "H", "H"],
 "positions": [[3.169, -1.15, 0.937], [3.085, 0.082, 0.249], [1.752, 0.53, 0.115], [1.858, 1.967, -0.371], [0.91, 2.703, -0.471], [0.992, -0.309, -0.878], [-0.318, -0.555, -0.988], [-1.522, -0.13, -0.184], [-1.22, 0.497, 1.172], [-2.39, -1.375, 0.034], [-2.301, 0.88, -1.035], [2.748, -1.061, 1.943], [2.638, -1.941, 0.404], [4.221, -1.404, 1.008], [1.264, 0.549, 1.09], [2.883, 2.288, -0.622], [1.642, -0.72, -1.644], [-0.594, -1.157, -1.85], [-2.161, 0.717, 1.678], [-0.654, -0.183, 1.809], [-0.675, 1.434, 1.066], [-3.314, -1.102, 0.543], [-2.65, -1.842, -0.916], [-1.867, -2.111, 0.644], [-2.555, 0.457, -2.008], [-3.229, 1.155, -0.532], [-1.709, 1.781, -1.192]]}

Double bonds: C4=O5, C6=C7

C3 [C@@H]: H15, C4, C6 clockwise seen from O2
C6=C7 Z: C3 and C8 on the same side

C=C(C)C(C)(C)CC:

{"atoms": ["C", "C", "C", "C", "C", "C", "C", "C", "H", "H", "H", "H", "H", "H", "H", "H", "H", "H", "H", "H", "H", "H", "H", "H"],
 "positions": [[-0.314, -0.34, -2.17], [-0.574, -0.465, -0.865], [-1.971, -0.804, -0.416], [0.479, -0.28, 0.217], [1.839, 0.103, -0.362], [0.654, -1.597, 0.986], [0.025, 0.799, 1.221], [-0.278, 2.158, 0.607], [0.665, -0.089, -2.547], [-1.096, -0.49, -2.902], [-1.994, -1.725, 0.167], [-2.388, -0.016, 0.212], [-2.625, -0.931, -1.276], [1.797, 1.024, -0.942], [2.222, -0.687, -1.009], [2.552, 0.244, 0.45], [0.943, -2.402, 0.311], [1.435, -1.484, 1.739], [-0.261, -1.889, 1.5], [-0.857, 0.436, 1.754], [0.811, 0.9, 1.973], [0.607, 2.594, 0.144], [-0.627, 2.855, 1.368], [-1.046, 2.082, -0.161]]}

Double bond: C1=C2